## Calculated conformers of O/N=C/[C@@H]1CCCS[C@@H](O)C1 (isolated molecules, atoms numbered as in the SMILES, hydrogens last, ±0.004 eV)

conformer: shape | energy above the lowest (eV)
1: H12-O1-N2-C3 -180°; N2-C3-C4-C5 118°; S8-C9-O10-H22 -51° | 0.000
2: H12-O1-N2-C3 180°; N2-C3-C4-C5 -119°; S8-C9-O10-H22 -50° | 0.003
3: H12-O1-N2-C3 180°; N2-C3-C4-C5 131°; S8-C9-O10-H22 -47° | 0.120
4: H12-O1-N2-C3 -179°; N2-C3-C4-C5 -118°; S8-C9-O10-H22 -45° | 0.121
5: H12-O1-N2-C3 -179°; N2-C3-C4-C5 -123°; S8-C9-O10-H22 171° | 0.131